Enthalpies of isomers of C9H12ClNO2S, computed (isolated molecules, 298.15 K, machine-learned potential, ±3 kJ/mol):

isomer,relative enthalpy (kJ/mol)
O=S(=O)(CCc1ccccc1)NCCl,0.0
CS(=O)(=O)[C@H](Cl)Cc1ccc(N)cc1,9.2
CS(=O)(=O)[C@H](N)Cc1ccc(Cl)cc1,10.1
CCc1cccc(S(=O)(=O)NCCl)c1,12.8
Cc1ccc(S(C)(=O)=O)c(CN)c1Cl,22.3
CCCNS(=O)(=O)c1cccc(Cl)c1,23.5
CS(=O)(=O)CC[C@H](Cl)c1ccncc1,24.6
CC(C)c1cc(S(C)(=O)=O)cnc1Cl,27.3
O=S(=O)(CCl)NCCc1ccccc1,27.3
CCCOc1cc(Cl)sc1NC(C)=O,31.8
CN(CS(C)(=O)=O)c1ccc(Cl)cc1,63.0
CSc1c(Cl)c(CO)cc(C)c1NO,162.8